Calculated positions (Å) and forces (eV/Å, ±0.009), distorted molecules. Atoms in the order of the SMILES, hydrogens last

**N#Cc1ccc(C(=S)Cc2ccccc2)cc1**

Energy above the relaxed shape: 0.696 eV

atom	x (Å)	y (Å)	z (Å)	Fx (eV/Å)	Fy (eV/Å)	Fz (eV/Å)
N1	-0.467	-4.028	4.118	0.022	-0.062	0.058
C2	-0.692	-3.191	3.350	-0.025	0.073	-0.066
C3	-0.974	-2.156	2.398	0.008	-0.017	-0.009
C4	-0.608	-2.320	1.063	0.007	-0.034	0.031
C5	-0.877	-1.315	0.148	-0.006	0.004	-0.024
C6	-1.528	-0.140	0.541	-0.008	0.018	0.034
C7	-1.834	0.926	-0.443	-0.001	0.012	-0.003
S8	-2.927	2.099	-0.142	0.014	-0.005	-0.004
C9	-1.084	0.903	-1.756	-0.006	-0.029	0.002
C10	0.412	1.038	-1.575	-0.045	-0.011	0.003
C11	0.934	2.041	-0.758	0.359	-0.269	-0.204
C12	2.308	2.172	-0.593	2.357	-0.691	-0.429
C13	3.306	1.315	-1.229	-11.286	-1.046	-1.394
C14	2.666	0.308	-2.068	2.014	1.092	0.969
C15	1.290	0.177	-2.229	0.223	0.299	0.244
C16	-1.888	0.010	1.886	0.003	-0.028	-0.006
C17	-1.614	-0.983	2.810	-0.004	0.029	-0.020
H18	-0.112	-3.228	0.750	-0.010	0.020	0.005
H19	-0.579	-1.457	-0.879	0.006	-0.002	-0.002
H20	-1.469	1.714	-2.370	0.005	0.006	-0.005
H21	-1.304	-0.031	-2.279	0.009	0.015	0.004
H22	0.263	2.719	-0.248	0.046	0.030	0.030
H23	2.699	2.950	0.046	-0.180	0.145	0.103
H24	4.245	1.403	-1.113	6.545	0.613	0.809
H25	3.334	-0.369	-2.581	-0.124	-0.171	-0.141
H26	0.896	-0.602	-2.871	0.074	0.013	0.012
H27	-2.384	0.918	2.194	0.000	0.001	0.000
H28	-1.888	-0.859	3.847	0.001	-0.003	0.005

Bond to hydrogen, length, relaxed length, force on H away from its neighbour:
C4–H18 1.081 1.081 -0.023
C5–H19 1.079 1.079 0.004
C9–H20 1.088 1.088 0.006
C9–H21 1.093 1.093 -0.017
C11–H22 1.082 1.082 0.004
C12–H23 1.080 1.080 0.100
C13–H24 0.950 1.080 6.623
C14–H25 1.081 1.081 0.097
C15–H26 1.084 1.084 -0.043
C16–H27 1.080 1.080 0.001
C17–H28 1.080 1.080 0.004

**C=CC[C@H]1C[C@H]1/C=C/c1ccco1**

Energy above the relaxed shape: 0.358 eV

atom	x (Å)	y (Å)	z (Å)	Fx (eV/Å)	Fy (eV/Å)	Fz (eV/Å)
C1	-2.607	-0.135	3.018	0.026	-0.012	-0.026
C2	-1.785	0.133	2.004	-0.038	-0.005	0.029
C3	-1.470	1.513	1.514	0.018	0.005	-0.019
C4	-1.882	1.711	0.074	0.006	-0.003	0.036
C5	-1.115	2.633	-0.820	-0.010	-0.016	-0.006
C6	-1.055	1.139	-1.061	-0.004	-0.007	-0.032
C7	0.188	0.402	-0.798	0.007	-0.039	-0.021
C8	0.576	-0.672	-1.502	-0.411	-0.195	-0.504
C9	1.785	-1.420	-1.257	-1.341	0.569	-0.532
C10	2.321	-2.512	-1.871	-0.102	0.062	-0.030
C11	3.539	-2.811	-1.183	-0.398	0.792	0.442
C12	3.651	-1.880	-0.206	-1.311	1.408	0.292
O13	2.488	-0.936	-0.236	3.772	-2.853	0.295
H14	-2.808	-1.150	3.328	0.000	0.008	-0.004
H15	-3.097	0.659	3.566	-0.007	0.014	0.007
H16	-1.313	-0.683	1.468	0.010	-0.008	-0.007
H17	-0.397	1.700	1.610	-0.007	-0.007	0.003
H18	-1.974	2.251	2.141	-0.003	0.006	0.004
H19	-2.951	1.665	-0.090	0.002	-0.001	-0.003
H20	-0.227	3.091	-0.407	0.002	-0.001	0.001
H21	-1.651	3.236	-1.536	-0.001	0.009	-0.004
H22	-1.623	0.775	-1.907	0.005	0.006	0.006
H23	0.824	0.749	0.008	-0.010	0.009	-0.005
H24	-0.036	-1.038	-2.317	-0.095	0.049	-0.030
H25	1.895	-3.034	-2.710	-0.020	0.035	0.024
H26	4.232	-3.606	-1.386	0.045	0.012	0.046
H27	4.384	-1.695	0.557	-0.135	0.159	0.040

Bond to hydrogen, length, relaxed length, force on H away from its neighbour:
C1–H14 1.080 1.080 -0.009
C1–H15 1.082 1.082 0.017
C2–H16 1.084 1.084 0.014
C3–H17 1.093 1.093 -0.008
C3–H18 1.092 1.092 0.008
C4–H19 1.082 1.082 -0.001
C5–H20 1.081 1.081 0.002
C5–H21 1.079 1.079 0.008
C6–H22 1.082 1.082 -0.009
C7–H23 1.084 1.084 -0.007
C8–H24 1.083 1.083 0.060
C10–H25 1.076 1.076 -0.028
C11–H26 1.074 1.074 0.011
C12–H27 1.074 1.074 -0.036

**CC(=O)NC/C=C/C(N)=O**

Energy above the relaxed shape: 0.348 eV

atom	x (Å)	y (Å)	z (Å)	Fx (eV/Å)	Fy (eV/Å)	Fz (eV/Å)
C1	-3.205	0.322	0.654	-1.007	0.987	-0.032
C2	-2.003	0.390	-0.204	1.304	-0.380	-0.440
O3	-1.697	-0.485	-0.998	-0.401	-0.326	-0.263
N4	-1.175	1.438	-0.028	0.861	1.604	0.209
C5	0.129	1.564	-0.714	-1.017	-2.741	0.304
C6	1.147	0.716	0.021	-0.113	0.788	-0.434
C7	1.548	-0.469	-0.406	-0.260	-0.685	-0.584
C8	2.528	-1.272	0.349	0.197	2.439	2.044
N9	2.788	-2.477	-0.093	-0.897	-3.457	-2.771
O10	3.075	-0.812	1.356	-0.141	-0.324	-0.454
H11	-3.339	1.239	1.255	0.193	-0.532	-0.039
H12	-4.084	0.291	-0.018	0.385	-0.476	0.501
H13	-3.099	-0.556	1.285	-0.390	0.012	-0.043
H14	-1.331	2.111	0.700	-0.351	-0.131	0.080
H15	0.413	2.572	-0.783	0.242	1.330	0.027
H16	-0.041	1.139	-1.704	0.214	0.192	-0.022
H17	1.581	1.093	0.927	0.098	0.172	0.364
H18	1.113	-0.914	-1.288	-0.073	0.079	-0.199
H19	3.381	-3.101	0.436	-0.128	0.359	-0.036
H20	2.218	-2.916	-0.881	1.284	1.090	1.786

Bond to hydrogen, length, relaxed length, force on H away from its neighbour:
C1–H11 1.105 1.087 -0.486
C1–H12 1.107 1.087 -0.597
C1–H13 1.086 1.088 -0.073
N4–H14 1.004 1.002 0.025
C5–H15 1.050 1.088 1.341
C5–H16 1.091 1.088 -0.088
C6–H17 1.073 1.084 0.407
C7–H18 1.079 1.084 0.159
N9–H19 1.010 1.002 -0.316
N9–H20 1.067 1.003 -2.453

**C=C[C@H](COC)C[C@H](C=C)CC(=O)O**

Energy above the relaxed shape: 10.430 eV

atom	x (Å)	y (Å)	z (Å)	Fx (eV/Å)	Fy (eV/Å)	Fz (eV/Å)
C1	2.892	-0.181	0.987	3.057	1.109	2.655
C2	1.893	0.370	0.305	4.079	5.124	0.601
C3	1.037	-0.379	-0.507	-3.886	9.550	-2.774
C4	1.218	-0.260	-1.973	4.892	0.530	-0.755
O5	0.300	-1.010	-2.529	-3.290	-3.803	-4.963
C6	0.473	-1.085	-4.104	-2.723	4.093	3.300
C7	-0.387	0.335	-0.286	1.127	-20.587	1.149
C8	-0.722	0.082	1.346	-0.119	-1.460	-2.858
C9	-0.699	-1.355	1.649	-6.588	1.026	-6.206
C10	-0.279	-2.050	2.570	6.881	3.224	7.227
C11	-2.064	0.634	1.594	4.908	5.899	4.984
C12	-2.074	2.244	1.417	0.443	-8.033	0.382
O13	-1.208	2.957	1.369	10.381	4.744	0.660
O14	-3.160	2.754	1.233	-9.869	5.085	1.311
H15	2.985	-1.255	1.189	-0.220	0.321	-0.450
H16	3.800	0.439	1.579	-2.876	-1.450	-1.703
H17	1.928	1.609	0.206	-0.327	-3.386	0.223
H18	1.110	-1.260	-0.224	-0.317	-8.356	2.311
H19	1.031	0.723	-2.347	0.745	1.477	0.174
H20	2.338	-0.606	-2.305	-2.047	0.820	0.729
H21	0.270	-0.021	-4.493	1.015	-1.423	0.635
H22	-0.258	-1.656	-4.598	-0.958	-1.242	0.247
H23	1.410	-1.450	-4.148	3.154	-0.910	-0.941
H24	-0.521	1.171	-0.195	-1.478	16.450	-0.450
H25	-1.056	-0.364	-0.975	0.578	2.226	1.734
H26	0.007	0.581	1.917	0.940	0.829	0.636
H27	-1.589	-1.899	1.075	1.842	0.890	0.365
H28	-0.279	-2.969	2.963	-0.576	-3.298	0.667
H29	0.591	-1.228	3.362	-2.237	-2.564	-1.964
H30	-2.494	0.595	2.585	0.539	-0.511	0.855
H31	-2.816	0.458	1.087	-6.665	-3.006	-5.731
H32	-3.061	3.755	1.628	-0.408	-3.371	-2.048

Bond to hydrogen, length, relaxed length, force on H away from its neighbour:
C1–H15 1.097 1.082 -0.416
C1–H16 1.249 1.080 -3.619
C2–H17 1.243 1.086 -3.401
C3–H18 0.928 1.093 8.611
C4–H19 1.068 1.101 1.168
C4–H20 1.218 1.096 -2.313
C6–H21 1.151 1.095 -1.709
C6–H22 1.051 1.086 1.225
C6–H23 1.007 1.094 3.307
C7–H24 0.852 1.094 16.334
C7–H25 1.188 1.092 -2.641
C8–H26 1.052 1.092 1.390
C9–H27 1.191 1.086 -1.960
C10–H28 1.000 1.080 3.295
C10–H29 1.435 1.082 -3.908
C11–H30 1.081 1.092 0.588
C11–H31 0.924 1.091 9.143
O14–H32 1.081 0.965 -3.908

**c1ccc(O[C@H]2N[C@H]2c2ccco2)cc1**

Energy above the relaxed shape: 2.146 eV

atom	x (Å)	y (Å)	z (Å)	Fx (eV/Å)	Fy (eV/Å)	Fz (eV/Å)
C1	-0.828	3.170	1.005	1.618	-3.750	0.196
C2	0.307	2.314	1.319	-2.392	3.127	-0.053
C3	0.147	0.960	1.334	0.342	-0.803	-0.994
C4	-1.100	0.428	0.882	4.433	-3.265	2.045
O5	-1.309	-0.961	0.842	-0.742	2.134	-0.478
C6	-0.308	-1.738	1.291	1.656	-1.821	-1.189
N7	-0.297	-3.011	0.527	1.838	-0.122	2.132
C8	0.921	-2.100	0.435	-1.878	1.079	-1.611
C9	1.056	-1.478	-0.953	1.174	-2.371	6.190
C10	0.269	-1.475	-1.942	-1.135	2.317	-6.909
C11	0.976	-0.572	-2.992	-0.220	-1.349	3.015
C12	2.101	-0.232	-2.291	0.685	2.688	-5.363
O13	2.175	-0.801	-1.154	1.719	-0.043	3.568
C14	-2.102	1.229	0.598	-3.660	-5.350	-1.427
C15	-1.988	2.487	0.628	-0.526	10.175	0.212
H16	-0.725	4.204	1.060	-0.080	1.475	-0.041
H17	1.181	2.867	1.622	0.484	-0.548	0.018
H18	1.082	0.411	1.488	-0.849	-0.400	0.118
H19	-0.136	-1.754	2.359	-0.198	-0.033	0.156
H20	-0.047	-3.761	1.218	-0.420	0.678	-0.965
H21	1.878	-2.257	0.909	-0.110	-0.490	0.346
H22	-0.594	-1.989	-2.214	-1.271	-0.688	0.411
H23	0.650	-0.279	-3.965	-0.058	0.065	-0.180
H24	2.955	0.436	-2.614	-1.155	-1.062	0.643
H25	-3.034	0.802	0.283	-0.266	-0.377	-0.013
H26	-2.862	3.182	0.398	1.010	-1.268	0.172

Bond to hydrogen, length, relaxed length, force on H away from its neighbour:
C1–H16 1.041 1.081 1.456
C2–H17 1.078 1.081 0.116
C3–H18 1.095 1.079 -0.508
C6–H19 1.082 1.084 0.123
N7–H20 1.050 1.012 -1.219
C8–H21 1.079 1.082 0.126
C10–H22 1.041 1.075 1.286
C11–H23 1.067 1.075 0.200
C12–H24 1.131 1.074 -1.683
C14–H25 1.072 1.080 0.385
C15–H26 1.140 1.080 -1.582

**COc1ccc(/C(=C/C(F)F)C2CC2)cc1**

Energy above the relaxed shape: 10.939 eV

atom	x (Å)	y (Å)	z (Å)	Fx (eV/Å)	Fy (eV/Å)	Fz (eV/Å)
C1	-0.720	5.012	-0.078	-0.948	1.301	-12.299
O2	0.282	4.107	-1.129	-3.075	2.085	3.536
C3	0.113	2.841	-0.768	1.599	-3.712	-2.915
C4	0.937	1.938	-1.693	-8.537	-3.510	9.069
C5	0.732	0.522	-1.357	8.205	5.489	-9.279
C6	-0.030	-0.074	-0.562	-5.146	-2.195	6.980
C7	-0.075	-1.532	-0.300	-2.049	6.463	9.663
C8	0.159	-2.244	-1.239	3.748	-5.685	-10.203
C9	0.299	-3.671	-1.399	-6.164	-0.485	8.976
F10	-0.481	-4.190	-2.281	-0.595	-0.952	-3.058
F11	1.443	-4.196	-1.317	3.682	-1.224	-1.055
C12	-0.405	-1.886	1.332	0.180	-0.684	-9.164
C13	0.506	-1.372	2.293	-14.707	-8.260	4.531
C14	0.376	-3.010	1.823	-0.113	2.181	3.173
C15	-0.747	0.768	0.310	-2.349	1.587	1.593
C16	-0.742	2.203	0.174	-1.490	0.342	1.836
H17	-0.518	5.931	-0.653	0.213	0.076	1.206
H18	-0.347	4.901	0.760	3.092	-1.014	8.075
H19	-1.738	4.815	-0.369	-0.173	-0.890	0.690
H20	1.568	2.461	-2.171	4.872	2.655	-4.157
H21	1.438	0.006	-2.064	-0.826	-0.455	0.956
H22	0.493	-1.853	-2.217	-0.485	0.839	0.270
H23	-0.367	-4.023	-0.203	1.811	0.285	-2.899
H24	-1.471	-2.126	1.201	0.134	1.135	1.532
H25	-0.413	-1.198	3.142	3.579	-0.035	-1.087
H26	1.216	-0.840	2.308	9.657	7.129	-0.586
H27	1.390	-3.156	1.425	-0.966	-1.118	0.278
H28	-0.336	-3.468	2.604	2.499	-0.535	-1.158
H29	-1.494	0.387	1.159	1.892	0.600	-2.126
H30	-1.523	2.784	0.954	2.463	-1.414	-2.374

Bond to hydrogen, length, relaxed length, force on H away from its neighbour:
C1–H17 1.103 1.085 -0.526
C1–H18 0.924 1.090 8.694
C1–H19 1.077 1.091 0.140
C4–H20 0.949 1.080 6.798
C5–H21 1.125 1.081 -0.911
C8–H22 1.105 1.084 -0.089
C9–H23 1.413 1.086 -3.377
C12–H24 1.101 1.083 -0.560
C13–H25 1.263 1.080 -3.339
C13–H26 0.887 1.079 11.991
C14–H27 1.099 1.079 -0.843
C14–H28 1.152 1.080 -2.117
C15–H29 1.193 1.081 -2.889
C16–H30 1.247 1.078 -3.685